Reaction enthalpies from bond strengths, computed (gas phase, 298.15 K, bond dissociation enthalpies in kJ/mol, ±2 kJ/mol)

C#CC1CC(S)C(=O)O1 + BrBr → O=C1OC(Br)CC1S + C#CBr; broken C-C in C#CC1CC(S)C(=O)O1 504, Br-Br in BrBr 192; formed C-Br in O=C1OC(Br)CC1S 287, C-Br in C#CBr 399; ΔH 696 - 686 = 10 kJ/mol

C#Cc1ccc(C#C)nn1 + O → C#CO + C#Cc1cccnn1; broken C-C in C#Cc1ccc(C#C)nn1 562, O-H in O 496; formed C-O in C#CO 512, C-H in C#Cc1cccnn1 457; ΔH 1058 - 969 = 89 kJ/mol

CC(=O)NCNC(=O)c1cccc(C(C)=O)c1 + Cl → CC(=O)NCNC(=O)c1cc(Cl)cc(C(C)=O)c1 + [H][H]; broken C-H in CC(=O)NCNC(=O)c1cccc(C(C)=O)c1 473, Cl-H in Cl 431; formed C-Cl in CC(=O)NCNC(=O)c1cc(Cl)cc(C(C)=O)c1 403, H-H in [H][H] 435; ΔH 904 - 838 = 66 kJ/mol

FC(F)(F)C1CN(Br)CCO1 + O → ON1CCOC(C(F)(F)F)C1 + Br; broken N-Br in FC(F)(F)C1CN(Br)CCO1 200, O-H in O 496; formed N-O in ON1CCOC(C(F)(F)F)C1 261, Br-H in Br 365; ΔH 696 - 626 = 70 kJ/mol